**Bonds broken and formed, computed (gas phase, 298.15 K, bond dissociation enthalpies in kcal/mol, from a machine-learned potential, ±0.5 kcal/mol)**

CC(=O)NCC(C)CC(N)=O + F (hydrogen fluoride) → NC(=O)CF + CCCNC(C)=O
Broken: C-C in CC(=O)NCC(C)CC(N)=O 90.1, F-H in F (hydrogen fluoride) 136.3
Formed: C-F in NC(=O)CF 108.8, C-H in CCCNC(C)=O 99.2
ΔH = 226.4 - 208.0 = 18.4 kcal/mol